Computed bonds broken and formed (gas phase, 298.15 K, bond dissociation enthalpies in kcal/mol, machine-learned potential, ±0.5 kcal/mol)

Nc1ccc2c(CO)c[nH]c2c1 + N (ammonia) → NN (hydrazine) + OCc1c[nH]c2ccccc12; broken N-C in Nc1ccc2c(CO)c[nH]c2c1 103.3, N-H in N (ammonia) 107.2; formed N-N in NN (hydrazine) 65.4, C-H in OCc1c[nH]c2ccccc12 112.9; ΔH 210.5 - 178.3 = 32.2 kcal/mol

O=Cc1nncs1 + N (ammonia) → Nc1nncs1 + C=O (formaldehyde); broken C-C in O=Cc1nncs1 98.4, N-H in N (ammonia) 107.2; formed C-N in Nc1nncs1 107.7, C-H in C=O (formaldehyde) 88.1; ΔH 205.6 - 195.8 = 9.8 kcal/mol